Bond dissociation enthalpies of c1nc2c(s1)CCCN2, computed (isolated molecules, 298.15 K, machine-learned potential, ±2 kJ/mol)

bond	radicals formed	bond dissociation enthalpy (kJ/mol)
C-H	[c]1nc2c(s1)CCCN2 + [H]	466.9
C-H	[CH]1CCNc2ncsc21 + [H]	346.4
C-H	[CH]1CNc2ncsc2C1 + [H]	419.8
C-H	[CH]1CCc2scnc2N1 + [H]	380.0
N-H	c1nc2c(s1)CCC[N]2 + [H]	363.6